Electron affinities of radicals, calculated (isolated molecules, 298.15 K, machine-learned potential, ±2 kJ/mol)

radical: anion | electron affinity (kJ/mol)
[NH]N1CCOC(Cc2ccccc2)C1: [NH-]N1CCOC(Cc2ccccc2)C1 | 36